Bond lengths and angles, calculated (isolated molecules, atoms numbered as in the SMILES, hydrogens last)

N#Cc1ccc(C(=O)C(=O)CCO)cc1

bond	length (Å)
N1#C2	1.158
C2-C3	1.435
C3:C4	1.395
C4:C5	1.388
C5:C6	1.396
C6-C7	1.487
C7=O8	1.214
C7-C9	1.535
C9=O10	1.213
C9-C11	1.501
C11-C12	1.517
C12-O13	1.414
C6:C14	1.398
C14:C15	1.383
C15:C3	1.398

angle	value (degrees)
N1-C2-C3	179.9
C2-C3-C4	119.7
C2-C3-C15	119.7
C4-C3-C15	120.6
C3-C4-C5	119.7
C4-C5-C6	119.9
C5-C6-C7	122.7
C5-C6-C14	120.0
C7-C6-C14	117.3
C6-C7-O8	122.3
C6-C7-C9	120.4
O8-C7-C9	117.3
C7-C9-O10	119.7
C7-C9-C11	116.2

N#Cc1ccc(C(=O)C(=O)CF)cc1

bond	length (Å)
N1#C2	1.158
C2-C3	1.435
C3:C4	1.394
C4:C5	1.388
C5:C6	1.397
C6-C7	1.486
C7=O8	1.216
C7-C9	1.535
C9=O10	1.204
C9-C11	1.514
C11-F12	1.366
C6:C13	1.399
C13:C14	1.383
C14:C3	1.398

angle	value (degrees)
N1-C2-C3	179.8
C2-C3-C4	119.8
C2-C3-C14	119.6
C4-C3-C14	120.6
C3-C4-C5	119.8
C4-C5-C6	119.8
C5-C6-C7	123.1
C5-C6-C13	120.0
C7-C6-C13	116.9
C6-C7-O8	122.2
C6-C7-C9	121.5
O8-C7-C9	116.3
C7-C9-O10	123.3
C7-C9-C11	113.5

N#Cc1ccc(C(=O)C(=O)O)cc1

bond	length (Å)
N1#C2	1.158
C2-C3	1.435
C3:C4	1.399
C4:C5	1.382
C5:C6	1.401
C6-C7	1.481
C7=O8	1.217
C7-C9	1.548
C9=O10	1.199
C9-O11	1.328
C6:C12	1.398
C12:C13	1.388
C13:C3	1.394

angle	value (degrees)
N1-C2-C3	179.6
C2-C3-C4	119.6
C2-C3-C13	119.9
C4-C3-C13	120.6
C3-C4-C5	119.4
C4-C5-C6	120.4
C5-C6-C7	116.5
C5-C6-C12	119.9
C7-C6-C12	123.5
C6-C7-O8	122.0
C6-C7-C9	122.3
O8-C7-C9	115.7
C7-C9-O10	125.2
C7-C9-O11	111.4